Computed reaction enthalpies from bond strengths (gas phase, 298.15 K, bond dissociation enthalpies in kJ/mol, from a machine-learned potential, ±1.9 kJ/mol)

C#CCCCCS + N (ammonia) -> NCCCCS + C#C (acetylene)
Broken: C-C in C#CCCCCS 524, N-H in N (ammonia) 449
Formed: C-N in NCCCCS 357, C-H in C#C (acetylene) 557
ΔH = 973 - 914 = 59 kJ/mol

O=C1CCC(F)CC1O + N (ammonia) -> NF + O=C1CCCCC1O
Broken: F-C in O=C1CCC(F)CC1O 479, N-H in N (ammonia) 449
Formed: F-N in NF 292, C-H in O=C1CCCCC1O 416
ΔH = 928 - 708 = 220 kJ/mol

Fc1nccs1 + CCl (chloromethane) -> CF (fluoromethane) + Clc1nccs1
Broken: F-C in Fc1nccs1 515, C-Cl in CCl (chloromethane) 350
Formed: F-C in CF (fluoromethane) 461, C-Cl in Clc1nccs1 389
ΔH = 865 - 850 = 15 kJ/mol

CPC(F)(F)F + C (methane) -> CC(F)(F)F + CP (methylphosphine)
Broken: C-P in CPC(F)(F)F 313, C-H in C (methane) 438
Formed: C-C in CC(F)(F)F 430, P-H in CP (methylphosphine) 339
ΔH = 751 - 769 = -18 kJ/mol